# Conformers, calculated (isolated molecules, atoms numbered as in the SMILES, hydrogens last, ±0.1 kcal/mol)

## c1nnnc2c1CCCCC2

{"conformer": "1", "shape": "differs in other angles", "energy_above_the_lowest_kcal_per_mol": 0.00}
{"conformer": "2", "shape": "differs in other angles", "energy_above_the_lowest_kcal_per_mol": 2.71}
{"conformer": "3", "shape": "differs in other angles", "energy_above_the_lowest_kcal_per_mol": 3.64}

## c1nnnc2c1CSCC2

{"conformer": "1", "shape": "differs in other angles", "energy_above_the_lowest_kcal_per_mol": 0.00}
{"conformer": "2", "shape": "differs in other angles", "energy_above_the_lowest_kcal_per_mol": 1.55}

## c1nnnc2c1O[C@H]1CCCCCC[C@@H]21

{"conformer": "1", "shape": "differs in other angles", "energy_above_the_lowest_kcal_per_mol": 0.00}
{"conformer": "2", "shape": "differs in other angles", "energy_above_the_lowest_kcal_per_mol": 0.23}
{"conformer": "3", "shape": "differs in other angles", "energy_above_the_lowest_kcal_per_mol": 2.74}
{"conformer": "4", "shape": "differs in other angles", "energy_above_the_lowest_kcal_per_mol": 3.22}
{"conformer": "5", "shape": "differs in other angles", "energy_above_the_lowest_kcal_per_mol": 4.58}

## c1nnnc2c1O[C@H]1SCC[C@@H]21

{"conformer": "1", "shape": "differs in other angles", "energy_above_the_lowest_kcal_per_mol": 0.00}
{"conformer": "2", "shape": "differs in other angles", "energy_above_the_lowest_kcal_per_mol": 2.82}

## c1nnncc1CS[C@]12CCOC[C@H]1CCCCN2

{"conformer": "1", "shape": "C5-C6-C7-S8 -136°; C6-C7-S8-C9 82°; C7-S8-C9-C10 -67°; S8 on C9 axial; N19 on C9 equatorial; C15 on C14 axial", "energy_above_the_lowest_kcal_per_mol": 0.00}
{"conformer": "2", "shape": "C5-C6-C7-S8 80°; C6-C7-S8-C9 -166°; C7-S8-C9-C10 -61°; S8 on C9 axial; N19 on C9 equatorial; C15 on C14 axial", "energy_above_the_lowest_kcal_per_mol": 0.51}
{"conformer": "3", "shape": "C5-C6-C7-S8 -42°; C6-C7-S8-C9 -76°; C7-S8-C9-C10 -169°; S8 on C9 axial; N19 on C9 equatorial; C15 on C14 axial", "energy_above_the_lowest_kcal_per_mol": 1.39}
{"conformer": "4", "shape": "C5-C6-C7-S8 -58°; C6-C7-S8-C9 -84°; C7-S8-C9-C10 -71°; S8 on C9 equatorial; N19 on C9 axial; C15 on C14 equatorial", "energy_above_the_lowest_kcal_per_mol": 1.53}

## c1nnncc1CS[C@]12CCOC[C@@H]1CCCCN2

{"conformer": "1", "shape": "C5-C6-C7-S8 54°; C6-C7-S8-C9 69°; C7-S8-C9-C10 -96°; S8 on C9 axial; N19 on C9 equatorial; C15 on C14 equatorial", "energy_above_the_lowest_kcal_per_mol": 0.00}
{"conformer": "2", "shape": "C5-C6-C7-S8 -67°; C6-C7-S8-C9 -84°; C7-S8-C9-C10 -60°", "energy_above_the_lowest_kcal_per_mol": 3.26}
{"conformer": "3", "shape": "C5-C6-C7-S8 121°; C6-C7-S8-C9 -85°; C7-S8-C9-C10 -71°", "energy_above_the_lowest_kcal_per_mol": 3.98}
{"conformer": "4", "shape": "C5-C6-C7-S8 58°; C6-C7-S8-C9 70°; C7-S8-C9-C10 -79°", "energy_above_the_lowest_kcal_per_mol": 4.11}